Enthalpies of isomers, computed (isolated molecules, 298.15 K)

C11H14F5N4OP (±1.3 kJ/mol)

{"isomer": "C#Cc1noc(N(C[P@](C)[C@@H](C)C(F)(F)F)CC(N)(F)F)n1", "relative_enthalpy_kj_per_mol": 0}
{"isomer": "C#Cc1noc(N(C[P@](C)[C@H](C)C(F)(F)F)CC(N)(F)F)n1", "relative_enthalpy_kj_per_mol": 2}

C11H15NO (±1 kJ/mol)

{"isomer": "CO/C(C)=N/Cc1ccc(C)cc1", "relative_enthalpy_kj_per_mol": 0}
{"isomer": "CO/C(C)=N\\Cc1ccc(C)cc1", "relative_enthalpy_kj_per_mol": 17}

C11H14F3N3OS (±1.2 kJ/mol)

{"isomer": "FC(F)(F)O[C@H]1CCCCC[C@@H]1/C=C/c1nnsn1", "relative_enthalpy_kj_per_mol": 0}
{"isomer": "FC(F)(F)O[C@H]1CCCCC[C@H]1/C=C/c1nnsn1", "relative_enthalpy_kj_per_mol": 4}
{"isomer": "FC(F)(F)O[C@H]1CCCCC[C@@H]1/C=C\\c1nnsn1", "relative_enthalpy_kj_per_mol": 4}
{"isomer": "FC(F)(F)O[C@H]1CCCCC[C@H]1/C=C\\c1nnsn1", "relative_enthalpy_kj_per_mol": 4}

C13H17N (±3 kJ/mol)

{"isomer": "CC(C)C1=C[C@H](c2ccc(N)cc2)C1", "relative_enthalpy_kj_per_mol": 0}
{"isomer": "Cc1ccc(C2=C[C@H](N(C)C)C2)cc1", "relative_enthalpy_kj_per_mol": 53}
{"isomer": "CC(C)(C)[C@H]1C=C1c1ccc(N)cc1", "relative_enthalpy_kj_per_mol": 71}

C6H10FNO2 (±0.8 kJ/mol)

{"isomer": "CC(=O)N[C@H]1CO[C@@H](F)C1", "relative_enthalpy_kj_per_mol": 0}
{"isomer": "CC(=O)N[C@H]1CO[C@H](F)C1", "relative_enthalpy_kj_per_mol": 8}

C7H15ClSi (±0.8 kJ/mol)

{"isomer": "C[Si](C)(C)[C@H]1C[C@@H]1CCl", "relative_enthalpy_kj_per_mol": 0}
{"isomer": "C[Si](C)(C)[C@H]1C[C@H]1CCl", "relative_enthalpy_kj_per_mol": 5}

C12H18O2 (±3 kJ/mol)

{"isomer": "CCC[C@](O)(OC)c1ccc(C)cc1", "relative_enthalpy_kj_per_mol": 0}
{"isomer": "CC(C)(C)[C@H](O)COc1ccccc1", "relative_enthalpy_kj_per_mol": 17}
{"isomer": "C=CO[C@H](/C=C/CC(C)=O)C1CCC1", "relative_enthalpy_kj_per_mol": 218}

C2H7N3O2 (±1.4 kJ/mol)

{"isomer": "NNC(=O)NCO", "relative_enthalpy_kj_per_mol": 0}
{"isomer": "NC[C@H](N)[N+](=O)[O-]", "relative_enthalpy_kj_per_mol": 221}
{"isomer": "CN(CN)[N+](=O)[O-]", "relative_enthalpy_kj_per_mol": 303}